# Reaction enthalpies from bond strengths, calculated (isolated molecules, 298.15 K, bond dissociation enthalpies in kcal/mol, from a machine-learned potential, ±0.5 kcal/mol)

C#Cc1cccnc1S + hydrogen, [H][H] → acetylene, C#C + 2-mercaptopyridine, Sc1ccccn1
Broken: C-C in C#Cc1cccnc1S 140.4, H-H in hydrogen, [H][H] 104.1
Formed: C-H in acetylene, C#C 133.2, C-H in 2-mercaptopyridine, Sc1ccccn1 113.5
ΔH = 244.5 - 246.7 = -2.2 kcal/mol

C#Cc1ncccc1Cl + chlorine, ClCl → hydrogen chloride, Cl + C#Cc1ncc(Cl)cc1Cl
Broken: H-C in C#Cc1ncccc1Cl 113.6, Cl-Cl in chlorine, ClCl 57.8
Formed: H-Cl in hydrogen chloride, Cl 103.0, C-Cl in C#Cc1ncc(Cl)cc1Cl 96.1
ΔH = 171.4 - 199.1 = -27.7 kcal/mol